Geometry and vibrations, computed (isolated molecules, Å, at the energy minimum)

N#CC[C@H]1C[C@@H]1/C=C\[N+](=O)[O-], C7H8N2O2:

19
N#CC[C@H]1C[C@@H]1/C=C\[N+](=O)[O-]
C 0.3485 -0.0298 -0.2298
O 0.4380 3.0619 -3.2651
C -1.5221 -2.4655 2.0139
H -1.2858 -2.1562 -0.0327
H -2.3733 -1.0288 0.7630
N 0.2635 2.1182 -2.5045
N -1.5753 -3.1679 2.9303
H 1.9193 -0.6211 1.2434
C 0.7561 2.3062 -1.1542
H -0.3756 0.0948 1.8630
C 1.0971 -1.0061 0.6598
C -1.4264 -1.5579 0.8678
C -0.2814 -0.5877 1.0294
H 1.1923 1.7078 0.7395
O -0.2876 1.0683 -2.8123
C 0.7771 1.3680 -0.2042
H 1.2389 -2.0023 0.2681
H -0.0293 -0.4084 -1.1633
H 1.1260 3.3066 -1.0122

Frequencies (harmonic, cm-1): 31, 32, 58, 102, 152, 184, 279, 322, 354, 371, 383, 448, 548, 623, 707, 764, 822, 840, 878, 884, 902, 931, 959, 988, 1010, 1060, 1075, 1124, 1154, 1174, 1224, 1260, 1287, 1312, 1342, 1384, 1413, 1449, 1476, 1506, 1585, 1702, 2299, 3062, 3109, 3146, 3149, 3173, 3239, 3247, 3259
Zero-point energy: 382 kJ/mol
Entropy at 298.15 K (vibrations below 60 cm^-1 counted as 60): 433.2 J/(mol K)
Rotational constants (GHz): 3.664, 0.415, 0.393

N#CC/C=C/[C@H]1C[C@H]1C#N, C8H8N2:

18
N#CC/C=C/[C@H]1C[C@H]1C#N
H -1.9014 2.0453 1.8241
C -1.6107 0.9972 1.7386
C -0.9385 0.6046 2.9755
H 2.5923 -1.5244 -1.5598
H -2.5350 0.4241 1.6502
C 1.6082 -1.3204 -1.1693
C 0.4595 0.2712 0.5096
C 0.7005 -0.4492 -2.0109
N -0.3830 0.2900 3.9389
H 0.9215 -0.0174 1.4481
H 2.0702 0.7919 -0.8527
C 1.2809 0.0654 -0.7083
C -0.7649 0.7929 0.5122
N -1.8098 -1.0802 -2.2021
C -0.6904 -0.8009 -2.1104
H -1.2397 1.0838 -0.4156
H 1.1297 -2.1349 -0.6469
H 1.1106 -0.0390 -2.9211

Frequencies (harmonic, cm-1): 34, 90, 102, 139, 195, 204, 222, 342, 358, 395, 452, 542, 620, 682, 774, 784, 822, 858, 893, 967, 984, 1004, 1020, 1050, 1080, 1117, 1130, 1161, 1226, 1242, 1301, 1348, 1365, 1388, 1414, 1472, 1499, 1727, 2291, 2302, 3053, 3090, 3150, 3155, 3156, 3185, 3196, 3254
Zero-point energy: 370 kJ/mol
Entropy at 298.15 K (vibrations below 60 cm^-1 counted as 60): 411.7 J/(mol K)
Rotational constants (GHz): 2.456, 0.747, 0.628

N#CC/C=C/[C@H]1C[C@@H]1C#N, C8H8N2:

18
N#CC/C=C/[C@H]1C[C@@H]1C#N
C 1.1156 -2.1542 2.3904
C -0.6998 1.3550 -2.3189
C 0.3003 -1.5449 1.3750
C -0.6735 0.8652 -0.8963
H 0.1206 -2.1565 0.5037
H -1.6336 0.8770 -0.3951
C -0.8027 -0.5998 1.7950
H -1.7149 -0.6553 1.2219
H 1.3732 0.4612 -0.7592
H 1.1278 0.4391 1.8015
H -1.3783 0.7429 -2.9154
C 0.4144 0.4483 -0.2516
C 0.4206 -0.0475 1.1432
N 1.6607 1.3177 -3.4479
N 1.7721 -2.6262 3.2185
H -1.0874 2.3742 -2.3578
C 0.6132 1.3393 -2.9601
H -0.9283 -0.4355 2.8533

Frequencies (harmonic, cm-1): 42, 65, 99, 137, 188, 193, 244, 336, 356, 379, 480, 526, 562, 676, 776, 793, 865, 888, 917, 932, 970, 998, 1039, 1072, 1091, 1095, 1120, 1157, 1232, 1243, 1299, 1336, 1344, 1373, 1438, 1474, 1502, 1726, 2292, 2303, 3052, 3088, 3154, 3161, 3169, 3172, 3196, 3256
Zero-point energy: 370 kJ/mol
Entropy at 298.15 K (vibrations below 60 cm^-1 counted as 60): 416.2 J/(mol K)
Rotational constants (GHz): 3.427, 0.544, 0.486

N#CC/C=C\[C@H]1C[C@@H]1C#N, C8H8N2:

18
N#CC/C=C\[C@H]1C[C@@H]1C#N
C 0.4187 -0.4307 -0.5027
H -0.3472 -2.4033 -1.2011
C -0.8401 0.3552 1.5264
H 1.8755 -2.0611 -0.1316
N -0.0603 -0.8700 -4.0049
H -0.2164 -1.5966 1.2146
N -0.0171 3.3736 2.9910
C 0.0667 -1.1852 -2.8987
C -0.4456 2.6889 2.1643
H -1.2709 0.0834 2.4810
H -0.4958 2.0226 0.1925
H 0.4494 0.5592 -0.9317
C -0.9910 1.7997 1.1345
H 2.3556 -0.9139 -1.4709
C 0.2333 -1.5501 -1.5184
C 1.5685 -1.3267 -0.8604
C -0.2364 -0.5916 0.8059
H -2.0467 2.0465 1.0102

Frequencies (harmonic, cm-1): 26, 33, 106, 130, 184, 220, 272, 329, 353, 448, 494, 532, 562, 599, 739, 812, 858, 891, 929, 942, 957, 996, 1022, 1039, 1086, 1104, 1138, 1175, 1219, 1250, 1293, 1313, 1335, 1401, 1466, 1472, 1498, 1722, 2293, 2299, 3060, 3124, 3146, 3157, 3186, 3193, 3199, 3256
Zero-point energy: 370 kJ/mol
Entropy at 298.15 K (vibrations below 60 cm^-1 counted as 60): 415.1 J/(mol K)
Rotational constants (GHz): 3.165, 0.528, 0.498

N#CC/C=C/[C@H]1C[C@@H]1C(F)(F)F, C8H8F3N:

20
N#CC/C=C/[C@H]1C[C@@H]1C(F)(F)F
C 0.6141 0.5398 1.5859
H 0.9009 1.3485 -2.2913
H -1.2778 -0.2404 1.1569
C -0.7230 -0.7926 -2.8992
H 1.8290 0.5082 -0.9644
H 0.3961 -1.5096 -1.2048
C 0.6327 0.2629 3.0652
C -0.3865 0.2361 0.7620
H 0.7684 1.1933 3.6189
F -1.8063 -1.5539 -2.7007
C 0.0397 -0.5864 -1.6377
F -1.1451 0.3633 -3.4301
N -1.5552 -0.8944 3.9151
H 1.4807 -0.3750 3.3196
C 0.8896 0.6408 -1.4774
H -1.2100 1.1077 -1.0497
H 1.5006 1.0325 1.2057
C -0.5853 -0.3833 3.5501
F 0.0190 -1.4063 -3.8300
C -0.3815 0.5089 -0.6941

Frequencies (harmonic, cm-1): 33, 54, 67, 96, 136, 189, 196, 255, 300, 356, 364, 401, 425, 527, 548, 585, 651, 678, 779, 798, 862, 891, 926, 961, 970, 997, 1010, 1054, 1085, 1100, 1112, 1154, 1186, 1199, 1238, 1243, 1297, 1299, 1343, 1366, 1377, 1462, 1474, 1521, 1726, 2304, 3051, 3087, 3152, 3161, 3166, 3172, 3197, 3254
Zero-point energy: 388 kJ/mol
Entropy at 298.15 K (vibrations below 60 cm^-1 counted as 60): 453.0 J/(mol K)
Rotational constants (GHz): 2.119, 0.369, 0.340

N#CC/C=C\[C@H]1C[C@H]1C(F)(F)F, C8H8F3N:

20
N#CC/C=C\[C@H]1C[C@H]1C(F)(F)F
H -2.0071 -1.9435 0.0146
C 1.0715 0.2825 0.1263
C -0.9546 1.9025 0.4102
F -1.2606 3.0537 1.0218
H 2.4962 1.8957 0.7133
F -1.9554 1.0462 0.6759
F -0.9761 2.1364 -0.9055
C 0.3532 1.3742 0.8894
H 1.5837 -0.4199 0.7706
C -0.5233 -3.3934 0.1650
C -0.3310 -1.3314 -1.1629
C 1.6113 1.6820 0.1361
H -0.6134 -1.4694 0.9651
H 0.8539 0.1211 -2.0620
H -0.6486 -1.7250 -2.1191
C 0.5195 -0.3057 -1.1251
H 0.3987 1.3356 1.9675
H 1.5017 2.2458 -0.7784
C -0.9178 -1.9861 0.0570
N -0.2018 -4.5013 0.2403

Frequencies (harmonic, cm-1): 19, 36, 61, 101, 146, 172, 235, 276, 329, 355, 383, 414, 488, 533, 542, 600, 611, 680, 770, 788, 824, 859, 925, 950, 974, 991, 1016, 1045, 1078, 1090, 1138, 1161, 1180, 1186, 1223, 1235, 1278, 1307, 1323, 1369, 1443, 1458, 1472, 1510, 1708, 2296, 3063, 3119, 3156, 3158, 3169, 3191, 3196, 3252
Zero-point energy: 388 kJ/mol
Entropy at 298.15 K (vibrations below 60 cm^-1 counted as 60): 448.1 J/(mol K)
Rotational constants (GHz): 1.796, 0.510, 0.464